Geometry (calculated, isolated molecules, Å, at the energy minimum):

CC(=O)O/C=C/C=C\C=C/CC#N, C10H11NO2:

24
CC(=O)O/C=C/C=C\C=C/CC#N
C 2.935 4.485 1.107
C 2.047 3.907 0.052
O 1.727 4.432 -0.976
O 1.633 2.658 0.421
C 0.808 1.991 -0.452
C 0.385 0.760 -0.148
C -0.484 0.032 -1.045
C -0.978 -1.211 -0.852
C -0.723 -2.039 0.309
C -1.196 -3.277 0.524
C -2.073 -4.058 -0.415
C -3.272 -4.559 0.264
N -4.208 -4.956 0.813
H 3.811 3.852 1.230
H 2.407 4.506 2.058
H 3.233 5.486 0.818
H 0.552 2.530 -1.352
H 0.707 0.319 0.785
H -0.756 0.546 -1.959
H -1.615 -1.609 -1.631
H -0.089 -1.624 1.081
H -0.929 -3.784 1.442
H -1.532 -4.922 -0.805
H -2.389 -3.463 -1.269

Rotational constants (GHz): 3.614, 0.182, 0.178

CC(=O)O/C=C/C=C/C=C\CCO, C10H14O3:

27
CC(=O)O/C=C/C=C/C=C\CCO
C -5.107 -3.192 -0.476
C -4.587 -1.794 -0.372
O -5.246 -0.794 -0.301
O -3.223 -1.800 -0.366
C -2.593 -0.580 -0.269
C -1.258 -0.525 -0.293
C -0.543 0.726 -0.194
C 0.801 0.822 -0.227
C 1.496 2.090 -0.124
C 2.828 2.272 -0.176
C 3.864 1.199 -0.308
C 4.439 0.822 1.055
O 3.460 0.248 1.901
H -4.765 -3.772 0.379
H -4.713 -3.664 -1.374
H -6.190 -3.171 -0.505
H -3.248 0.273 -0.177
H -0.691 -1.442 -0.391
H -1.136 1.629 -0.090
H 1.387 -0.084 -0.319
H 0.867 2.965 -0.002
H 3.200 3.285 -0.069
H 4.678 1.552 -0.944
H 3.451 0.303 -0.770
H 5.215 0.068 0.939
H 4.890 1.702 1.525
H 2.722 0.862 1.946

Rotational constants (GHz): 2.393, 0.197, 0.189

CC(=O)O/C=C/C=C\C=C/CF, C9H11FO2:

23
CC(=O)O/C=C/C=C\C=C/CF
C -1.574 -3.817 -3.172
C -0.346 -3.252 -2.532
O 0.773 -3.668 -2.647
O -0.672 -2.165 -1.772
C 0.355 -1.540 -1.105
C 0.093 -0.470 -0.348
C 1.149 0.204 0.375
C 1.014 1.288 1.169
C -0.233 1.975 1.442
C -0.385 3.062 2.215
C 0.697 3.785 2.939
F 0.282 4.040 4.244
H -1.303 -4.671 -3.780
H -2.282 -4.112 -2.400
H -2.051 -3.053 -3.783
H 1.333 -1.975 -1.246
H -0.927 -0.120 -0.281
H 2.142 -0.216 0.260
H 1.912 1.670 1.635
H -1.125 1.579 0.973
H -1.374 3.487 2.337
H 0.902 4.753 2.480
H 1.621 3.216 2.996

Rotational constants (GHz): 4.421, 0.212, 0.204

CC(=O)O/C=C/C=C\C=C\CF, C9H11FO2:

23
CC(=O)O/C=C/C=C\C=C\CF
C -1.225 -3.186 -3.702
C -0.897 -3.262 -2.245
O -0.861 -4.256 -1.576
O -0.636 -2.014 -1.759
C -0.317 -1.918 -0.423
C -0.056 -0.719 0.105
C 0.285 -0.575 1.503
C 0.565 0.584 2.136
C 0.573 1.901 1.530
C 0.861 3.013 2.217
C 0.879 4.382 1.631
F 0.558 4.357 0.286
H -2.098 -2.554 -3.847
H -0.396 -2.732 -4.241
H -1.417 -4.184 -4.078
H -0.300 -2.852 0.118
H -0.104 0.151 -0.536
H 0.316 -1.490 2.083
H 0.806 0.540 3.192
H 0.338 1.996 0.478
H 1.102 2.955 3.273
H 0.156 5.030 2.129
H 1.868 4.835 1.725

Rotational constants (GHz): 2.187, 0.256, 0.230

CC(=O)O/C=C/C=C/C=C/CO, C9H12O3:

24
CC(=O)O/C=C/C=C/C=C/CO
C 0.868 5.707 0.968
C -0.004 4.504 1.145
O -1.047 4.462 1.736
O 0.558 3.427 0.528
C -0.121 2.231 0.608
C 0.387 1.148 0.013
C -0.273 -0.136 0.062
C 0.211 -1.247 -0.526
C -0.450 -2.533 -0.466
C 0.020 -3.645 -1.048
C -0.681 -4.957 -1.001
O 0.225 -5.927 -0.482
H 0.998 5.908 -0.093
H 0.412 6.558 1.459
H 1.851 5.509 1.389
H -1.045 2.259 1.166
H 1.325 1.232 -0.523
H -1.209 -0.193 0.608
H 1.146 -1.193 -1.074
H -1.381 -2.581 0.091
H 0.957 -3.619 -1.593
H -0.998 -5.245 -2.009
H -1.574 -4.878 -0.374
H -0.174 -6.792 -0.583

Rotational constants (GHz): 5.851, 0.189, 0.185

CC(=O)O/C=C/C=C/C=C\F, C8H9FO2:

20
CC(=O)O/C=C/C=C/C=C\F
C -2.781 3.608 1.059
C -2.068 2.811 0.013
O -2.068 3.025 -1.167
O -1.394 1.776 0.592
C -0.676 0.951 -0.244
C 0.002 -0.077 0.275
C 0.780 -0.976 -0.544
C 1.479 -2.015 -0.047
C 2.258 -2.908 -0.875
C 2.963 -3.942 -0.417
F 3.003 -4.239 0.893
H -3.480 2.967 1.591
H -2.063 3.986 1.782
H -3.308 4.429 0.587
H -0.715 1.205 -1.293
H -0.027 -0.242 1.345
H 0.795 -0.789 -1.613
H 1.468 -2.204 1.019
H 2.284 -2.744 -1.943
H 3.550 -4.621 -1.014

Rotational constants (GHz): 5.439, 0.268, 0.256